Calculated conformers of CS(=O)(=O)/N=C\C=C\CC#N (isolated molecules, atoms numbered as in the SMILES, hydrogens last, ±0.004 eV)

{"conformer": "1", "shape": "C1-S2-N5-C6 -179°; N5-C6-C7-C8 -180°; C7-C8-C9-C10 127°", "relative_energy_ev": 0.000}
{"conformer": "2", "shape": "C1-S2-N5-C6 -180°; N5-C6-C7-C8 -180°; C7-C8-C9-C10 0°", "relative_energy_ev": 0.015}
{"conformer": "3", "shape": "C1-S2-N5-C6 164°; N5-C6-C7-C8 34°; C7-C8-C9-C10 -2°", "relative_energy_ev": 0.102}